## Computed bond lengths and angles (isolated molecules, atoms numbered as in the SMILES, hydrogens last)

### CCN(C)C(=O)Cc1cccs1

bond	length (Å)
C1-C2	1.522
C2-N3	1.454
N3-C4	1.452
N3-C5	1.359
C5=O6	1.223
C5-C7	1.522
C7-C8	1.502
C8:C9	1.368
C9:C10	1.422
C10:C11	1.366
C11:S12	1.712
S12:C8	1.718

angle	value (degrees)
C1-C2-N3	113.2
C2-N3-C4	116.6
C2-N3-C5	125.0
C4-N3-C5	116.9
N3-C5-O6	121.8
N3-C5-C7	118.3
O6-C5-C7	119.8
C5-C7-C8	110.5
C7-C8-C9	127.6
C7-C8-S12	121.5
C9-C8-S12	110.8
C8-C9-C10	112.8
C9-C10-C11	112.6
C10-C11-S12	111.3

### CCN(C)C(C)=O

bond	length (Å)
C1-C2	1.521
C2-N3	1.455
N3-C4	1.447
N3-C5	1.364
C5-C6	1.512
C5=O7	1.222

angle	value (degrees)
C1-C2-N3	112.7
C2-N3-C4	117.1
C2-N3-C5	117.7
C4-N3-C5	123.3
N3-C5-C6	117.3
N3-C5-O7	121.6
C6-C5-O7	121.1

### CN(C)C(=O)CC1CC1

bond	length (Å)
C1-N2	1.448
N2-C3	1.445
N2-C4	1.364
C4=O5	1.223
C4-C6	1.517
C6-C7	1.511
C7-C8	1.502
C8-C9	1.505
C9-C7	1.501

angle	value (degrees)
C1-N2-C3	115.0
C1-N2-C4	118.9
C3-N2-C4	125.2
N2-C4-O5	121.8
N2-C4-C6	118.2
O5-C4-C6	120.0
C4-C6-C7	111.6
C6-C7-C8	119.0
C6-C7-C9	118.2
C8-C7-C9	60.1
C7-C8-C9	59.9
C8-C9-C7	60.0

### CN(C)C(=O)C[C@@H]1CO1

bond	length (Å)
C1-N2	1.448
N2-C3	1.450
N2-C4	1.359
C4=O5	1.225
C4-C6	1.518
C6-C7	1.508
C7-C8	1.459
C8-O9	1.438
O9-C7	1.431

angle	value (degrees)
C1-N2-C3	114.8
C1-N2-C4	124.9
C3-N2-C4	117.8
N2-C4-O5	122.1
N2-C4-C6	118.5
O5-C4-C6	119.4
C4-C6-C7	112.2
C6-C7-C8	122.4
C6-C7-O9	117.0
C8-C7-O9	59.7
C7-C8-O9	59.2
C8-O9-C7	61.1

### CN(C)C(=O)CCC#N

bond	length (Å)
C1-N2	1.447
N2-C3	1.450
N2-C4	1.359
C4=O5	1.222
C4-C6	1.521
C6-C7	1.525
C7-C8	1.462
C8#N9	1.156

angle	value (degrees)
C1-N2-C3	115.9
C1-N2-C4	124.0
C3-N2-C4	118.7
N2-C4-O5	122.5
N2-C4-C6	117.1
O5-C4-C6	120.4
C4-C6-C7	109.8
C6-C7-C8	110.9
C7-C8-N9	178.5

### CN(C)C(=O)CCl

bond	length (Å)
C1-N2	1.446
N2-C3	1.449
N2-C4	1.356
C4=O5	1.221
C4-C6	1.520
C6-Cl7	1.786

angle	value (degrees)
C1-N2-C3	115.3
C1-N2-C4	125.7
C3-N2-C4	119.0
N2-C4-O5	123.3
N2-C4-C6	118.0
O5-C4-C6	118.8
C4-C6-Cl7	111.6